Computed enthalpies of homolysis (isolated molecules, 298.15 K, some bonds left out, from a machine-learned potential, ±0.02 eV)

C=Cc1cc(C(C)C)c(S(C)(=O)=O)o1:

| bond | radicals formed | enthalpy of homolysis (eV) |
| --- | --- | --- |
| C-S | C=Cc1cc(C(C)C)c([S](=O)=O)o1 + methyl radical, [CH3] | 3.147 |
| C-C | C=Cc1cc([CH]C)c(S(C)(=O)=O)o1 + methyl radical, [CH3] | 3.352 |
| C-S | C=Cc1cc(C(C)C)[c]o1 + C[S](=O)=O | 3.798 |
| C-H | C=Cc1cc([C](C)C)c(S(C)(=O)=O)o1 + hydrogen atom, [H] | 3.900 |
| C-H | [CH2]C(C)c1cc(C=C)oc1S(C)(=O)=O + hydrogen atom, [H] | 4.414 |
| C-H | [CH2]S(=O)(=O)c1oc(C=C)cc1C(C)C + hydrogen atom, [H] | 4.492 |
| C-H | C=[C]c1cc(C(C)C)c(S(C)(=O)=O)o1 + hydrogen atom, [H] | 4.520 |
| C-C | C=Cc1c[c]c(S(C)(=O)=O)o1 + isopropyl radical, C[CH]C | 4.812 |
| C-H | [CH]=Cc1cc(C(C)C)c(S(C)(=O)=O)o1 + hydrogen atom, [H] | 4.901 |
| C-H | C=Cc1[c]c(C(C)C)c(S(C)(=O)=O)o1 + hydrogen atom, [H] | 5.186 |
| C-C | vinyl radical, [CH]=C + CC(C)c1c[c]oc1S(C)(=O)=O | 5.481 |

C=Cc1cc(NC(C)=O)[nH]n1:

| bond | radicals formed | enthalpy of homolysis (eV) |
| --- | --- | --- |
| C-N | C=Cc1cc([NH])[nH]n1 + acetyl radical, C[C]=O | 3.481 |
| N-H | C=Cc1cc([N]C(C)=O)[nH]n1 + hydrogen atom, [H] | 3.941 |
| C-C | C=Cc1cc(N[C]=O)[nH]n1 + methyl radical, [CH3] | 3.947 |
| N-H | C=CC1=N[N]C(NC(C)=O)=C1 + hydrogen atom, [H] | 4.066 |
| C-H | [CH2]C(=O)Nc1cc(C=C)n[nH]1 + hydrogen atom, [H] | 4.240 |
| C-H | C=[C]c1cc(NC(C)=O)[nH]n1 + hydrogen atom, [H] | 4.667 |
| C-H | [CH]=Cc1cc(NC(C)=O)[nH]n1 + hydrogen atom, [H] | 4.826 |
| C-N | C=Cc1c[c][nH]n1 + CC([NH])=O | 5.127 |
| C-H | C=Cc1[c]c(NC(C)=O)[nH]n1 + hydrogen atom, [H] | 5.225 |
| C-C | vinyl radical, [CH]=C + CC(=O)Nc1c[c]n[nH]1 | 5.298 |

O=C(OO)C1CCCC1O:

| bond | radicals formed | enthalpy of homolysis (eV) |
| --- | --- | --- |
| O-O | [O]C(=O)C1CCCC1O + hydroxyl radical, [OH] | 2.018 |
| C-O | O=[C]C1CCCC1O + [O]O | 3.610 |
| C-H | O=C(OO)[C]1CCCC1O + hydrogen atom, [H] | 3.905 |
| C-H | O=C(OO)C1CCC[C]1O + hydrogen atom, [H] | 4.050 |
| C-O | O=C(OO)C1[CH]CCC1 + hydroxyl radical, [OH] | 4.094 |
| C-H | O=C(OO)C1C[CH]CC1O + hydrogen atom, [H] | 4.217 |
| O-H | [O]OC(=O)C1CCCC1O + hydrogen atom, [H] | 4.226 |
| C-H | O=C(OO)C1[CH]CCC1O + hydrogen atom, [H] | 4.240 |
| C-H | O=C(OO)C1CC[CH]C1O + hydrogen atom, [H] | 4.275 |
| O-H | [O]C1CCCC1C(=O)OO + hydrogen atom, [H] | 4.640 |

NC1CN1C=O:

| bond | radicals formed | enthalpy of homolysis (eV) |
| --- | --- | --- |
| C-N | NC1C[N]1 + formyl radical, [CH]=O | 3.721 |
| C-H | NC1CN1[C]=O + hydrogen atom, [H] | 4.077 |
| C-N | amino radical, [NH2] + O=CN1[CH]C1 | 4.177 |
| N-H | [NH]C1CN1C=O + hydrogen atom, [H] | 4.329 |
| C-H | N[C]1CN1C=O + hydrogen atom, [H] | 4.393 |
| C-H | NC1[CH]N1C=O + hydrogen atom, [H] | 4.543 |

C[Si](C)(C)C(O)Cc1ccc(F)cc1:

| bond | radicals formed | enthalpy of homolysis (eV) |
| --- | --- | --- |
| C-C | C[Si](C)(C)[CH]O + [CH2]c1ccc(F)cc1 | 3.046 |
| C-Si | C[Si](C)C + O[CH]Cc1ccc(F)cc1 | 3.593 |
| C-H | C[Si](C)(C)C(O)[CH]c1ccc(F)cc1 + hydrogen atom, [H] | 3.780 |
| C-H | C[Si](C)(C)[C](O)Cc1ccc(F)cc1 + hydrogen atom, [H] | 3.868 |
| C-O | C[Si](C)(C)[CH]Cc1ccc(F)cc1 + hydroxyl radical, [OH] | 3.900 |
| C-Si | methyl radical, [CH3] + C[Si](C)C(O)Cc1ccc(F)cc1 | 4.046 |
| O-H | C[Si](C)(C)C([O])Cc1ccc(F)cc1 + hydrogen atom, [H] | 4.102 |
| C-H | [CH2][Si](C)(C)C(O)Cc1ccc(F)cc1 + hydrogen atom, [H] | 4.377 |
| C-C | [CH2]C(O)[Si](C)(C)C + Fc1cc[c]cc1 | 4.432 |
| C-H | C[Si](C)(C)C(O)Cc1[c]cc(F)cc1 + hydrogen atom, [H] | 4.900 |
| C-H | C[Si](C)(C)C(O)Cc1c[c]c(F)cc1 + hydrogen atom, [H] | 4.990 |
| C-F | C[Si](C)(C)C(O)Cc1cc[c]cc1 + fluorine atom, [F] | 5.485 |

O=[N+]([O-])c1ccc(C2C=CC=C2)cc1:

| bond | radicals formed | enthalpy of homolysis (eV) |
| --- | --- | --- |
| C-H | O=[N+]([O-])c1ccc([C]2C=CC=C2)cc1 + hydrogen atom, [H] | 3.200 |
| C-N | O=[N+][O-] + [c]1ccc(C2C=CC=C2)cc1 | 3.224 |
| C-C | O=[N+]([O-])c1cc[c]cc1 + [CH]1C=CC=C1 | 3.699 |
| C-H | O=[N+]([O-])c1c[c]c(C2C=CC=C2)cc1 + hydrogen atom, [H] | 4.919 |
| C-H | O=[N+]([O-])c1[c]cc(C2C=CC=C2)cc1 + hydrogen atom, [H] | 5.002 |
| C-H | O=[N+]([O-])c1ccc(C2C=[C]C=C2)cc1 + hydrogen atom, [H] | 5.019 |
| C-H | O=[N+]([O-])c1ccc(C2[C]=CC=C2)cc1 + hydrogen atom, [H] | 5.064 |

CN(C)C1CS1:

| bond | radicals formed | enthalpy of homolysis (eV) |
| --- | --- | --- |
| C-N | C[N]C + [CH]1CS1 | 3.686 |
| C-H | [CH2]N(C)C1CS1 + hydrogen atom, [H] | 4.080 |
| C-H | CN(C)[C]1CS1 + hydrogen atom, [H] | 4.207 |

O=C(O)c1ccc(Br)cc1:

| bond | radicals formed | enthalpy of homolysis (eV) |
| --- | --- | --- |
| C-Br | O=C(O)c1cc[c]cc1 + bromine atom, [Br] | 3.554 |
| C-C | O=[C]O + Brc1cc[c]cc1 | 4.650 |
| C-O | O=[C]c1ccc(Br)cc1 + hydroxyl radical, [OH] | 4.762 |
| O-H | [O]C(=O)c1ccc(Br)cc1 + hydrogen atom, [H] | 4.767 |
| C-H | O=C(O)c1c[c]c(Br)cc1 + hydrogen atom, [H] | 4.961 |
| C-H | O=C(O)c1[c]cc(Br)cc1 + hydrogen atom, [H] | 4.990 |